# Effects of one substituent (calculated, isolated molecules, 298.15 K, ±0.5 kcal/mol)

## Bond dissociation enthalpy

| substituent | molecule | product | bond dissociation enthalpy (kcal/mol) |
| --- | --- | --- | --- |
| hydroxy | Oc1ccncc1Br | Oc1[c]cncc1Br + [H] | 115.1 |
| trifluoromethyl | FC(F)(F)c1ccncc1Br | FC(F)(F)c1[c]cncc1Br + [H] | 114.4 |
| acetamido | CC(=O)Nc1ccncc1Br | CC(=O)Nc1[c]cncc1Br + [H] | 113.5 |
| nitro | O=[N+]([O-])c1ccncc1Br | O=[N+]([O-])c1[c]cncc1Br + [H] | 115.7 |
| phenyl | Brc1cnccc1-c1ccccc1 | Brc1cnc[c]c1-c1ccccc1 + [H] | 113.5 |

## Deprotonation enthalpy

| substituent | molecule | product | deprotonation enthalpy (kcal/mol) |
| --- | --- | --- | --- |
| methoxycarbonyl | COC(=O)CCC(C)[N+](=O)[O-] | COC(=O)[CH-]CC(C)[N+](=O)[O-] | 359.6 |
| carbamoyl | CC(CCC(N)=O)[N+](=O)[O-] | CC(C[CH-]C(N)=O)[N+](=O)[O-] | 362.3 |
| acetyl | CC(=O)CCC(C)[N+](=O)[O-] | CC(=O)[CH-]CC(C)[N+](=O)[O-] | 354.6 |
| formyl | CC(CCC=O)[N+](=O)[O-] | CC(C[CH-]C=O)[N+](=O)[O-] | 353.6 |
| cyano | CC(CCC#N)[N+](=O)[O-] | CC(C[CH-]C#N)[N+](=O)[O-] | 359.8 |

## Proton affinity

| substituent | molecule | product | proton affinity (kcal/mol) |
| --- | --- | --- | --- |
| fluoro | C=CCNS(=O)(=O)c1cccc(F)c1 | C=CCNS(=O)(=[OH+])c1cccc(F)c1 | 194.8 |
| formyl | C=CCNS(=O)(=O)c1cccc(C=O)c1 | C=CCNS(=O)(=[OH+])c1cccc(C=O)c1 | 196.4 |
| amino | C=CCNS(=O)(=O)c1cccc(N)c1 | C=CCNS(=O)(=[OH+])c1cccc(N)c1 | 202.1 |
| trifluoromethyl | C=CCNS(=O)(=O)c1cccc(C(F)(F)F)c1 | C=CCNS(=O)(=[OH+])c1cccc(C(F)(F)F)c1 | 194.4 |
| nitro | C=CCNS(=O)(=O)c1cccc([N+](=O)[O-])c1 | C=CCNS(=O)(=[OH+])c1cccc([N+](=O)[O-])c1 | 191.8 |